Computed positions (pm), relaxed molecules. Atoms in no particular order

{"atoms": ["C", "C", "H", "H", "C", "H", "H", "H", "C", "C", "C", "H", "O", "H", "C", "C", "C", "H", "H", "H", "H", "C", "C", "H", "S"],
 "positions": [[51.3, 67.3, 155.6], [-143.0, -6.4, -110.2], [-196.1, -135.2, 52.9], [25.2, -249.3, 39.8], [258.5, -51.9, 186.3], [361.0, -54.4, 220.5], [226.8, 152.0, 245.1], [-73.9, -74.5, -161.4], [19.6, 175.7, -180.7], [183.1, 64.0, 200.0], [-145.6, -39.5, 39.6], [-176.5, 211.4, -126.2], [-377.2, -64.1, -115.5], [-281.2, -10.0, -283.5], [201.3, -164.8, 128.7], [-101.0, 134.7, -140.0], [-6.7, -44.7, 96.5], [-6.8, 158.0, 165.7], [35.3, 280.7, -201.6], [258.9, -255.7, 118.7], [136.2, -20.1, -124.5], [69.6, -161.1, 84.3], [-278.2, -29.2, -174.8], [-205.7, 35.3, 91.4], [165.3, 81.7, -206.5]]}

Bonds of each atom but hydrogen, with their lengths:
C1: C10 139.1, C17 139.3, H18 108.2
C2: H8 109.7, C11 153.4, C16 150.2, C23 151.6
C5: H6 108.1, C10 138.9, C15 139.1
C9: C16 133.7, H19 108.2, S25 175.3
C10: C1 139.1, C5 138.9, H7 108.1
C11: C2 153.4, H3 109.0, C17 150.2, H24 109.0
O13: C23 120.6
C15: C5 139.1, H20 108.1, C22 139.0
C16: C2 150.2, C9 133.7, H12 108.5
C17: C1 139.3, C11 150.2, C22 139.7
C22: H4 108.3, C15 139.0, C17 139.7
C23: C2 151.6, O13 120.6, H14 110.4
S25: C9 175.3, H21 133.9

Double bonds: C9=C16, O13=C23
Aromatic bonds: C1:C10, C1:C17, C5:C10, C5:C15, C15:C22, C17:C22

C2 [C@@H]: H8, C16, C11 clockwise seen from C23
C16=C9 Z: C2 and S25 on the same side

SMILES: O=C[C@@H](/C=C\S)Cc1ccccc1

Atoms in the order of the SMILES: O13, C23, C2, C16, C9, S25, C11, C17, C1, C10, C5, C15, C22

{"atoms": ["C", "C", "O", "C", "H", "C", "C", "H", "O", "H", "H", "O", "C", "C", "C", "H", "N", "H", "H", "H", "H", "H", "H", "H", "C", "H", "C", "C", "C", "C"],
 "positions": [[-25.9, 210.7, -19.6], [96.3, 241.3, 66.9], [-159.4, 398.1, 63.9], [19.4, -134.0, -122.0], [-353.8, 226.3, 20.1], [-11.6, -354.7, -33.6], [-151.0, 284.9, 23.9], [207.2, 44.9, 224.2], [-297.8, -18.0, -61.5], [-133.4, -186.1, 20.3], [173.4, -110.7, -267.8], [-9.2, 0.0, -133.6], [135.2, 108.0, 274.7], [91.5, -402.2, -113.4], [-49.2, -220.6, -37.7], [119.0, 347.5, 56.5], [-257.9, 198.1, 7.0], [115.7, 87.2, 378.9], [-42.5, 14.5, 69.7], [181.0, 184.8, 27.7], [-6.5, 241.7, -122.6], [119.4, -506.6, -109.9], [3.0, 269.9, 264.6], [238.2, -350.4, -261.8], [74.3, 208.0, 211.2], [-65.1, -422.2, 31.7], [158.0, -314.5, -198.8], [-68.9, 64.5, -24.1], [-221.8, 70.2, -31.6], [122.5, -180.6, -203.1]]}

Bonds of each atom but hydrogen, with their lengths:
C1: C2 152.8, C7 151.8, H21 109.3, C28 152.5
C2: C1 152.8, H16 109.1, H20 109.1, C25 149.7
O3: C7 120.4
C4: O12 137.5, C15 139.0, C30 139.2
C6: C14 138.8, C15 139.3, H26 108.1
C7: C1 151.8, O3 120.4, N17 138.7
O9: C29 120.2
O12: C4 137.5, C28 140.4
C13: H8 108.2, H18 108.0, C25 133.2
C14: C6 138.8, H22 108.1, C27 139.3
C15: C4 139.0, C6 139.3, H10 107.9
N17: H5 100.8, C7 138.7, C29 138.4
C25: C2 149.7, C13 133.2, H23 108.5
C27: C14 139.3, H24 108.1, C30 138.6
C28: C1 152.5, O12 140.4, H19 109.5, C29 153.2
C29: O9 120.2, N17 138.4, C28 153.2
C30: C4 139.2, H11 108.0, C27 138.6

Double bonds: O3=C7, O9=C29, C13=C25
Aromatic bonds: C4:C15, C4:C30, C6:C14, C6:C15, C14:C27, C27:C30

SMILES: C=CC[C@@H]1C(=O)NC(=O)[C@H]1Oc1ccccc1

Atoms in the order of the SMILES: C13, C25, C2, C1, C7, O3, N17, C29, O9, C28, O12, C4, C30, C27, C14, C6, C15

{"atoms": ["H", "H", "H", "C", "C", "C", "C", "C", "H", "H", "H", "H", "H", "H", "C", "H", "C", "C", "C", "H", "H", "H", "O", "H", "N", "H"],
 "positions": [[-224.2, -163.0, 95.4], [-175.3, 16.0, -249.0], [269.0, 39.6, -335.2], [38.8, 34.8, -72.6], [145.1, 78.3, -169.2], [-2.1, -22.4, 174.7], [-183.3, 103.6, -185.9], [94.2, 34.1, 70.2], [-63.1, 229.6, -53.6], [64.6, -231.2, 174.4], [120.3, 136.8, 98.2], [-99.0, 27.4, 164.2], [186.6, -23.8, 73.3], [-239.7, 186.7, -226.2], [191.7, 3.4, -269.1], [185.8, 177.9, -154.3], [-22.5, -169.5, 154.7], [-79.9, 127.1, -85.8], [-137.4, -224.4, 115.9], [-146.8, -331.3, 102.7], [153.9, -96.5, -286.4], [70.6, 96.7, 324.6], [-207.9, 75.6, -47.5], [5.4, -65.8, -99.0], [58.5, -2.2, 306.8], [-3.3, -37.6, 378.6]]}

Bonds of each atom but hydrogen, with their lengths:
C4: C5 150.1, C8 153.2, C18 150.9, H24 109.2
C5: C4 150.1, C15 133.3, H16 108.6
C6: C8 152.9, H12 109.5, C17 149.8, N25 146.7
C7: H2 108.3, H14 108.2, C18 145.8, O23 143.3
C8: C4 153.2, C6 152.9, H11 109.6, H13 109.1
C15: H3 108.0, C5 133.3, H21 108.2
C17: C6 149.8, H10 108.5, C19 133.1
C18: C4 150.9, C7 145.8, H9 108.7, O23 143.2
C19: H1 108.3, C17 133.1, H20 108.1
O23: C7 143.3, C18 143.2
N25: C6 146.7, H22 101.2, H26 101.1

Double bonds: C5=C15, C17=C19

C6 [C@@H]: H12, N25, C8 clockwise seen from C17
C4 [C@H]: H24, C5, C18 anticlockwise seen from C8

SMILES: C=C[C@@H](N)C[C@H](C=C)[C@H]1CO1

Atoms in the order of the SMILES: C19, C17, C6, N25, C8, C4, C5, C15, C18, C7, O23

{"atoms": ["C", "C", "C", "C", "C", "H", "H", "H", "H", "H", "H", "H", "O", "H", "H", "H", "H", "C", "N"],
 "positions": [[-4.4, -142.1, -22.8], [60.2, -37.4, -102.5], [121.5, 211.7, -88.0], [17.9, 189.1, 18.3], [-121.8, -119.1, 68.1], [50.9, 141.1, 109.1], [-60.2, 262.7, 29.9], [-111.8, -292.1, 176.6], [-130.6, -13.1, 90.5], [-212.9, -149.1, 16.1], [-60.8, 125.9, -178.5], [6.6, -244.6, -57.7], [120.5, -84.3, 18.7], [114.7, 300.6, -148.7], [113.3, -70.1, -191.5], [221.8, 177.9, -66.3], [-27.4, -169.5, 240.9], [16.7, 105.2, -105.9], [-114.2, -192.5, 194.1]]}

Bonds of each atom but hydrogen, with their lengths:
C1: C2 146.6, C5 150.2, H12 108.8, O13 143.7
C2: C1 146.6, O13 143.3, H15 108.7, C18 149.1
C3: C4 150.1, H14 107.9, H16 108.0, C18 150.5
C4: C3 150.1, H6 107.9, H7 107.9, C18 149.9
C5: C1 150.2, H9 108.7, H10 109.1, N19 146.0
O13: C1 143.7, C2 143.3
C18: C2 149.1, C3 150.5, C4 149.9, H11 108.2
N19: C5 146.0, H8 101.2, H17 101.3

SMILES: NC[C@@H]1O[C@@H]1C1CC1

Atoms in the order of the SMILES: N19, C5, C1, O13, C2, C18, C3, C4

{"atoms": ["O", "H", "N", "C", "C", "H", "C", "C", "H", "C", "H", "H", "H", "C", "C", "H", "O", "C", "H", "H", "H", "H"],
 "positions": [[211.5, -78.0, -27.9], [173.2, 6.9, 284.8], [-289.5, 48.8, -176.9], [331.0, 31.7, 125.4], [-102.1, -61.5, 13.7], [397.0, -6.1, -84.6], [207.0, -9.8, 184.1], [-86.1, 60.2, -40.2], [-155.1, 215.4, -168.8], [5.1, -140.2, 83.4], [11.5, 106.0, -34.4], [-243.0, 10.3, -258.2], [-256.6, 189.2, -28.2], [-197.4, 138.0, -104.4], [327.8, -12.2, -2.7], [-370.2, 100.0, -209.8], [-219.3, -129.8, 13.5], [138.4, -75.6, 87.3], [411.0, 86.2, 172.1], [-278.5, -82.7, -48.8], [-27.9, -158.7, 185.7], [12.3, -237.8, 35.0]]}

Bonds of each atom but hydrogen, with their lengths:
O1: C15 136.0, C18 136.5
N3: H12 101.3, C14 147.3, H16 101.1
C4: C7 143.3, C15 135.5, H19 107.5
C5: C8 134.1, C10 150.1, O17 135.6
C7: H2 107.5, C4 143.3, C18 135.7
C8: C5 134.1, H11 108.0, C14 150.2
C10: C5 150.1, C18 148.2, H21 109.1, H22 109.2
C14: N3 147.3, C8 150.2, H9 109.2, H13 109.2
C15: O1 136.0, C4 135.5, H6 107.4
O17: C5 135.6, H20 98.0
C18: O1 136.5, C7 135.7, C10 148.2

Double bond: C5=C8
Aromatic bonds: O1:C15, O1:C18, C4:C7, C4:C15, C7:C18

C8=C5 Z: C14 and O17 on the same side

SMILES: NC/C=C(\O)Cc1ccco1

Atoms in the order of the SMILES: N3, C14, C8, C5, O17, C10, C18, C7, C4, C15, O1

{"atoms": ["H", "C", "C", "H", "C", "H", "H", "H", "H", "H", "H", "H", "H", "H", "H", "H", "C", "H", "H", "H", "H", "Si", "C", "C", "C", "H", "Si", "C", "H", "H", "H", "H", "C"],
 "positions": [[5.5, -142.6, -164.3], [121.8, 92.3, -306.3], [-124.2, 217.5, -176.1], [97.8, -85.7, 236.9], [-5.9, 59.5, 117.3], [-168.9, -427.5, 245.3], [-141.2, -268.3, 423.4], [51.3, -362.4, 315.4], [53.9, 142.7, 155.2], [163.3, 374.3, -154.1], [-190.8, -142.5, 156.2], [113.4, 337.4, 10.7], [68.7, -257.3, 44.6], [-44.9, -19.1, 314.7], [150.3, -17.9, -6.7], [221.6, 50.7, -291.2], [-33.8, -220.7, 32.7], [-93.1, -304.5, -4.8], [59.7, 14.7, -351.1], [-188.6, 139.2, -216.4], [-108.5, 96.6, 106.8], [49.4, 154.4, -145.5], [46.0, 14.3, -19.7], [155.3, 294.2, -80.3], [-86.6, -174.6, 169.1], [130.5, 173.6, -378.7], [-87.0, -314.4, 293.8], [-34.2, -106.8, -69.0], [-123.1, 299.5, -248.0], [-170.1, 254.6, -84.4], [256.3, 259.9, -57.5], [-137.9, -76.6, -87.2], [-5.7, -54.4, 219.1]]}

Bonds of each atom but hydrogen, with their lengths:
C2: H16 109.2, H19 109.0, Si22 187.0, H26 109.2
C3: H20 109.1, Si22 187.2, H29 109.1, H30 109.1
C5: H9 109.2, H21 109.6, C23 153.3, C33 152.8
C17: H13 109.5, H18 109.3, C25 153.4, C28 152.7
Si22: C2 187.0, C3 187.2, C23 188.3, C24 187.1
C23: C5 153.3, H15 109.9, Si22 188.3, C28 153.4
C24: H10 109.2, H12 109.1, Si22 187.1, H31 109.1
C25: H11 109.8, C17 153.4, Si27 187.3, C33 153.3
Si27: H6 147.8, H7 147.8, H8 148.0, C25 187.3
C28: H1 109.3, C17 152.7, C23 153.4, H32 109.5
C33: H4 109.6, C5 152.8, H14 109.2, C25 153.3

C25 [C@H]: H11, Si27, C17 anticlockwise seen from C33

SMILES: C[Si](C)(C)[C@H]1CC[C@H]([SiH3])CC1

Atoms in the order of the SMILES: C2, Si22, C24, C3, C23, C5, C33, C25, Si27, C17, C28

{"atoms": ["H", "H", "C", "O", "H", "H", "H", "H", "C", "H", "F", "C", "C", "H", "H", "Si", "C", "F", "N", "O", "H", "F"],
 "positions": [[341.2, -75.4, -66.2], [-214.7, 30.6, -104.7], [29.2, -52.6, -16.6], [-148.2, 11.5, 127.0], [-151.4, 44.2, -269.8], [-22.7, -150.7, 161.8], [-167.3, -115.7, -195.4], [395.7, 215.3, -125.5], [-254.4, -18.7, 202.7], [-143.4, -172.8, 32.2], [-309.3, 93.8, 244.2], [251.6, -14.3, -77.2], [-74.4, -102.8, 79.3], [174.4, 247.0, -35.1], [351.7, 165.9, 105.7], [295.4, 162.9, -30.5], [-144.6, -10.7, -176.7], [-222.6, -92.6, 309.2], [151.3, -64.1, 15.2], [-9.7, 5.2, -132.9], [219.6, -17.9, -181.6], [-347.2, -87.8, 134.7]]}

Bonds of each atom but hydrogen, with their lengths:
C3: C13 149.8, N19 126.7, O20 135.6
O4: C9 133.9, C13 144.2
C9: O4 133.9, F11 131.9, F18 133.5, F22 134.2
F11: C9 131.9
C12: H1 109.0, Si16 188.4, N19 145.2, H21 109.3
C13: C3 149.8, O4 144.2, H6 108.5, H10 109.0
Si16: H8 147.8, C12 188.4, H14 147.4, H15 147.4
C17: H2 108.6, H5 108.3, H7 109.0, O20 142.7
F18: C9 133.5
N19: C3 126.7, C12 145.2
O20: C3 135.6, C17 142.7
F22: C9 134.2

Double bond: C3=N19

C3=N19 Z: O20 and C12 on the same side

SMILES: CO/C(COC(F)(F)F)=N\C[SiH3]

Atoms in the order of the SMILES: C17, O20, C3, C13, O4, C9, F22, F11, F18, N19, C12, Si16

{"atoms": ["H", "C", "C", "H", "C", "C", "H", "H", "O", "C", "O", "H", "H", "H", "C", "C", "C", "H", "H", "C", "C", "H"],
 "positions": [[-240.5, 75.9, -313.0], [-55.8, 81.9, 49.8], [-119.7, 104.9, -71.1], [-97.3, 21.1, -400.1], [133.8, -13.6, 186.5], [7.1, -94.9, 382.5], [235.8, -48.6, 168.9], [140.1, 77.6, 246.1], [-33.9, -72.6, 489.6], [-63.9, 61.2, -191.6], [44.1, -244.5, 208.1], [-10.9, -235.4, 129.5], [216.3, -82.8, -63.9], [102.3, -42.2, -278.6], [66.6, 14.7, 54.1], [122.0, -29.6, -65.5], [57.6, -6.5, -186.7], [-114.3, 190.5, -355.4], [-101.3, 115.7, 142.1], [-132.8, 88.3, -322.3], [59.0, -118.1, 263.4], [-214.4, 157.2, -72.4]]}

Bonds of each atom but hydrogen, with their lengths:
C2: C3 138.7, C15 139.7, H19 108.3
C3: C2 138.7, C10 139.8, H22 108.2
C5: H7 109.3, H8 109.1, C15 151.2, C21 149.8
C6: O9 116.8, C21 132.0
O9: C6 116.8
C10: C3 139.8, C17 139.2, C20 150.2
O11: H12 96.4, C21 138.8
C15: C2 139.7, C5 151.2, C16 139.1
C16: H13 108.3, C15 139.1, C17 139.2
C17: C10 139.2, H14 108.3, C16 139.2
C20: H1 108.8, H4 108.8, C10 150.2, H18 109.0
C21: C5 149.8, C6 132.0, O11 138.8

Double bonds: C6=O9, C6=C21
Aromatic bonds: C2:C3, C2:C15, C3:C10, C10:C17, C15:C16, C16:C17

SMILES: Cc1ccc(CC(O)=C=O)cc1

Atoms in the order of the SMILES: C20, C10, C3, C2, C15, C5, C21, O11, C6, O9, C16, C17